**Calculated heats of reaction (gas phase, 298.15 K, machine-learned potential, ±3 kJ/mol)**

reaction: ΔH (kJ/mol)
- CC(C)(C)COC(=O)Cc1cccc(Cl)c1 + hydrogen chloride, Cl -> CC(C)(C)COC(=O)Cc1ccccc1 + chlorine, ClCl: 121
- neopentane, CC(C)(C)C + COC(=O)Cc1ccccc1 -> CC(C)(C)COC(=O)Cc1ccccc1 + methane, C: -27
- CC(C)(C)COC(=O)Cc1ccccc1[N+](=O)[O-] + water, O -> CC(C)(C)COC(=O)Cc1ccccc1 + nitric acid, O[N+](=O)[O-]: 120
- CC(=O)OCC(C)(C)C + toluene, Cc1ccccc1 -> CC(C)(C)COC(=O)Cc1ccccc1 + methane, C: -11
- CC(C)(C)COC(=O)C(Cl)c1ccccc1 + hydrogen chloride, Cl -> CC(C)(C)COC(=O)Cc1ccccc1 + chlorine, ClCl: 106
- CC(C)(C)C(Cl)OC(=O)Cc1ccccc1 + hydrogen chloride, Cl -> CC(C)(C)COC(=O)Cc1ccccc1 + chlorine, ClCl: 128
- CC(C)(C)CO + carboxymethylbenzene, O=C(O)Cc1ccccc1 -> CC(C)(C)COC(=O)Cc1ccccc1 + water, O: -26
- CC(C)(C)COC(=O)Cc1ccc(Cl)cc1 + hydrogen chloride, Cl -> CC(C)(C)COC(=O)Cc1ccccc1 + chlorine, ClCl: 120
- CC(C)CC(=O)O + OCBr -> CC(C)CC(=O)OCBr + water, O: -4
- CC(CCl)CC(=O)OCBr + hydrogen chloride, Cl -> CC(C)CC(=O)OCBr + chlorine, ClCl: 122
- CC(C)CC(=O)OCCl + hydrogen bromide, Br -> CC(C)CC(=O)OCBr + hydrogen chloride, Cl: -6
- CC(=O)OCBr + isobutane, CC(C)C -> CC(C)CC(=O)OCBr + methane, C: -20
- CC(C)CC(=O)OCN + hydrogen bromide, Br -> CC(C)CC(=O)OCBr + ammonia, N: 9
- CC(C)CC(=O)OC(Cl)Br + hydrogen chloride, Cl -> CC(C)CC(=O)OCBr + chlorine, ClCl: 105
- CC(C)(Cl)CC(=O)OCC(=O)O + hydrogen chloride, Cl -> CC(C)CC(=O)OCC(=O)O + chlorine, ClCl: 135
- propane, CCC + CCC(=O)OCC(=O)O -> CC(C)CC(=O)OCC(=O)O + methane, C: -19
- CNC(=O)COC(=O)CC(C)C + water, O -> CC(C)CC(=O)OCC(=O)O + methylamine, CN: 32
- COC(=O)CC(C)C + carbon dioxide, O=C=O -> CC(C)CC(=O)OCC(=O)O: 31
- CC(C)C(Cl)C(=O)OCC(=O)O + hydrogen chloride, Cl -> CC(C)CC(=O)OCC(=O)O + chlorine, ClCl: 111
- CCOC(=O)CC(C)C + formic acid, O=CO -> CC(C)CC(=O)OCC(=O)O + methane, C: -26
- CC(C)CC(=O)O + O=C(O)CO -> CC(C)CC(=O)OCC(=O)O + water, O: -7
- COC(=O)COC(=O)CC(C)C + water, O -> CC(C)CC(=O)OCC(=O)O + methanol, CO: 22
- CC(C)CC(=O)OCC(C)(C)CCl + hydrogen chloride, Cl -> CC(C)CC(=O)OCC(C)(C)C + chlorine, ClCl: 121
- ethane, CC + CCCC(=O)OCC(C)(C)C -> CC(C)CC(=O)OCC(C)(C)C + methane, C: -18
- CC(C)(C)CO + CC(C)CC(=O)O -> CC(C)CC(=O)OCC(C)(C)C + water, O: -20
- CC(C)(C)COC=O + CCC(C)C -> CC(C)CC(=O)OCC(C)(C)C + methane, C: -44
- CC(C)(C)COC(=O)CC(C)(C)Cl + hydrogen chloride, Cl -> CC(C)CC(=O)OCC(C)(C)C + chlorine, ClCl: 134
- CC(C)(Cl)CC(=O)OCC(N)=O + hydrogen chloride, Cl -> CC(C)CC(=O)OCC(N)=O + chlorine, ClCl: 137
- CC(C)CC(=O)OC(Cl)C(N)=O + hydrogen chloride, Cl -> CC(C)CC(=O)OCC(N)=O + chlorine, ClCl: 112
- CC(C)CC(=O)OCC(=O)O + ammonia, N -> CC(C)CC(=O)OCC(N)=O + water, O: -9
- CC(=O)OCC(N)=O + isobutane, CC(C)C -> CC(C)CC(=O)OCC(N)=O + methane, C: -12
- acetamide, CC(N)=O + COC(=O)CC(C)C -> CC(C)CC(=O)OCC(N)=O + methane, C: -15
- CC(C)CC(=O)O + NC(=O)CO -> CC(C)CC(=O)OCC(N)=O + water, O: -7
- CC(C)CC(=O)OCCO -> CC(C)CC(=O)OCC=O + hydrogen, [H][H]: 84
- CC(C)CC(=O)OCC=NO + water, O -> CC(C)CC(=O)OCC=O + hydroxylamine, NO: 54
- propane, CCC + CCC(=O)OCC=O -> CC(C)CC(=O)OCC=O + methane, C: -19
- CCC(C)C + O=CCOC=O -> CC(C)CC(=O)OCC=O + methane, C: -47
- CN=CCOC(=O)CC(C)C + water, O -> CC(C)CC(=O)OCC=O + methylamine, CN: 19
- CC(C)(Cl)CC(=O)OCC=O + hydrogen chloride, Cl -> CC(C)CC(=O)OCC=O + chlorine, ClCl: 131
- CC(C)C(Cl)C(=O)OCC=O + hydrogen chloride, Cl -> CC(C)CC(=O)OCC=O + chlorine, ClCl: 111
- CC(C)CC(=O)OCC(O)O -> CC(C)CC(=O)OCC=O + water, O: 40
- CCC(C)C + O=COCF -> CC(C)CC(=O)OCF + methane, C: -47
- CC(C)C(Cl)C(=O)OCF + hydrogen chloride, Cl -> CC(C)CC(=O)OCF + chlorine, ClCl: 109
- CC(C)CC(=O)O + OCF -> CC(C)CC(=O)OCF + water, O: 0
- CC(C)(Cl)CC(=O)OCF + hydrogen chloride, Cl -> CC(C)CC(=O)OCF + chlorine, ClCl: 133
- CC(C)CC(=O)O + NCO -> CC(C)CC(=O)OCN + water, O: -16
- CC(C)(Cl)CC(=O)OCN + hydrogen chloride, Cl -> CC(C)CC(=O)OCN + chlorine, ClCl: 135
- CC(=O)OCN + isobutane, CC(C)C -> CC(C)CC(=O)OCN + methane, C: -11
- CC(CCl)CC(=O)OCN + hydrogen chloride, Cl -> CC(C)CC(=O)OCN + chlorine, ClCl: 123